Computed geometry and vibrations (isolated molecules, Å, at the energy minimum):

**Clc1ccc(C=C=C[C@@H]2CO2)cc1, C11H9ClO**

22
Clc1ccc(C=C=C[C@@H]2CO2)cc1
H 3.3996 0.4803 0.1733
C 2.3873 -2.0659 2.1387
H -0.5712 -0.8576 1.0463
C 1.3507 -0.0627 0.5083
C 0.4992 -0.9518 1.1714
C -2.4728 0.8327 -1.8653
C 3.2537 -1.1976 1.4924
H 0.3531 -2.6388 2.4955
O -3.7908 0.3913 -1.5152
C 1.0096 -1.9509 1.9838
C -1.7103 1.4767 -0.7744
C -3.6583 1.4789 -2.4302
Cl 3.0282 -3.3125 3.1532
H -3.9646 2.4422 -2.0415
H -1.9184 0.1374 -2.4836
C -0.4382 1.2521 -0.5665
C 2.7282 -0.2004 0.6796
H -2.2606 2.1521 -0.1276
H -3.9483 1.2598 -3.4495
H 1.5696 1.6314 -0.8543
H 4.3199 -1.3025 1.6249
C 0.8345 1.0060 -0.3594

Frequencies (harmonic, cm-1): 32, 33, 68, 102, 120, 194, 229, 315, 330, 351, 378, 414, 432, 484, 538, 578, 641, 699, 714, 775, 834, 839, 843, 852, 854, 901, 952, 965, 985, 1034, 1079, 1099, 1121, 1124, 1154, 1163, 1188, 1196, 1221, 1266, 1280, 1303, 1326, 1383, 1439, 1487, 1530, 1536, 1619, 1644, 2011, 3110, 3144, 3147, 3156, 3181, 3185, 3206, 3212, 3214
Zero-point energy: 104.7 kcal/mol
Entropy at 298.15 K (vibrations below 60 cm^-1 counted as 60): 457.7 J/(mol K)
Rotational constants (GHz): 2.128, 0.233, 0.213

**COS(=O)(=O)OCC(F)(F)F, C3H5F3O4S**

16
COS(=O)(=O)OCC(F)(F)F
F 2.4771 1.9316 1.0331
O -2.4035 0.9790 0.3045
H 0.3811 -1.9154 -0.3954
O -1.2201 -1.0495 0.6188
H 0.2367 2.5383 -0.0921
O -2.1117 -0.5794 -1.6081
H -0.0254 1.2977 1.1601
F 2.0504 -0.1186 0.5051
C 0.3695 1.4913 0.1655
H -0.3349 -2.8319 0.9555
H -1.1972 -2.7273 -0.6078
F 2.3898 1.3405 -1.0401
O -0.2588 0.6739 -0.8219
C -0.5433 -2.2155 0.0899
S -1.6510 0.0315 -0.4233
C 1.8412 1.1537 0.1560

Frequencies (harmonic, cm-1): 7, 54, 89, 125, 137, 192, 212, 262, 324, 355, 411, 444, 518, 537, 572, 575, 601, 672, 801, 851, 869, 985, 1049, 1094, 1190, 1205, 1208, 1224, 1244, 1318, 1335, 1453, 1467, 1486, 1498, 1503, 1513, 3078, 3098, 3165, 3174, 3196
Zero-point energy: 64.5 kcal/mol
Entropy at 298.15 K (vibrations below 60 cm^-1 counted as 60): 439.0 J/(mol K)
Rotational constants (GHz): 1.829, 0.614, 0.561